# Geometry (calculated, isolated molecules, Å, at the energy minimum)

14
C2H5BN2O4
N 1.012 1.009 1.671
C 1.063 -0.465 1.391
H -1.081 -0.725 -3.280
H 0.593 1.174 -1.093
C -0.954 -0.559 0.083
O 0.661 1.772 0.776
N 0.221 -1.108 0.732
O -1.317 -0.986 -2.387
O 0.251 0.677 -1.844
H 1.904 -0.908 1.905
O 1.329 1.341 2.796
H -1.310 0.358 0.561
B -0.643 -0.264 -1.458
H -1.729 -1.318 0.146

Structure: O=[N+]([O-])/C=N\CB(O)O